# Computed conformers (gas phase, atoms numbered as in the SMILES, hydrogens last, ±0.1 kcal/mol)

## N[C@@H]1CC[C@@H](/C=N/O)[C@H](OC2CCCCCCC2)[C@H]1Cl

| conformer | shape | ΔE (kcal/mol) |
| --- | --- | --- |
| 1 | H21-N1-C2-C3 178°; C4-C5-C6-N7 -124°; C6-N7-O8-H30 -179°; C5-C9-O10-C11 97°; C9-O10-C11-C12 84°; N1 on C2 equatorial; C6 on C5 equatorial; O10 on C9 equatorial; Cl20 on C19 equatorial | 0.00 |
| 2 | H21-N1-C2-C3 -60°; C4-C5-C6-N7 -118°; C6-N7-O8-H30 -179°; C5-C9-O10-C11 131°; C9-O10-C11-C12 156°; N1 on C2 equatorial; C6 on C5 equatorial; O10 on C9 equatorial; Cl20 on C19 equatorial | 0.79 |
| 3 | H21-N1-C2-C3 60°; C4-C5-C6-N7 50°; C6-N7-O8-H30 178°; C5-C9-O10-C11 133°; C9-O10-C11-C12 -95°; N1 on C2 equatorial; C6 on C5 equatorial; O10 on C9 equatorial; Cl20 on C19 equatorial | 1.97 |
| 4 | H21-N1-C2-C3 -179°; C4-C5-C6-N7 -114°; C6-N7-O8-H30 179°; C5-C9-O10-C11 133°; C9-O10-C11-C12 141°; N1 on C2 equatorial; C6 on C5 equatorial; O10 on C9 equatorial; Cl20 on C19 equatorial | 2.04 |

## N[C@@H]1CC[C@@H](/C=N/O)SC1

| conformer | shape | ΔE (kcal/mol) |
| --- | --- | --- |
| 1 | H11-N1-C2-C3 -167°; C4-C5-C6-N7 1°; C6-N7-O8-H20 179°; N1 on C2 axial; C6 on C5 axial | 0.00 |
| 2 | H11-N1-C2-C3 62°; C4-C5-C6-N7 -120°; C6-N7-O8-H20 179°; N1 on C2 equatorial; C6 on C5 equatorial | 0.01 |
| 3 | H11-N1-C2-C3 -173°; C4-C5-C6-N7 4°; C6-N7-O8-H20 -179°; N1 on C2 equatorial; C6 on C5 equatorial | 0.23 |
| 4 | H11-N1-C2-C3 -166°; C4-C5-C6-N7 -113°; C6-N7-O8-H20 179°; N1 on C2 axial; C6 on C5 axial | 0.96 |
| 5 | H11-N1-C2-C3 -66°; C4-C5-C6-N7 1°; C6-N7-O8-H20 179°; N1 on C2 axial; C6 on C5 axial | 2.04 |

## N[C@@H]1CC[C@@H](/C=N\O)SC1

| conformer | shape | ΔE (kcal/mol) |
| --- | --- | --- |
| 1 | H11-N1-C2-C3 179°; C4-C5-C6-N7 -86°; C6-N7-O8-H20 -178°; N1 on C2 equatorial; C6 on C5 equatorial | 0.00 |
| 2 | H11-N1-C2-C3 -54°; C4-C5-C6-N7 -85°; C6-N7-O8-H20 -178°; N1 on C2 equatorial; C6 on C5 equatorial | 0.01 |
| 3 | H11-N1-C2-C3 -180°; C4-C5-C6-N7 55°; C6-N7-O8-H20 178°; N1 on C2 equatorial; C6 on C5 equatorial | 3.08 |
| 4 | H11-N1-C2-C3 -177°; C4-C5-C6-N7 -80°; C6-N7-O8-H20 -177° | 4.46 |
| 5 | H11-N1-C2-C3 -166°; C4-C5-C6-N7 -80°; C6-N7-O8-H20 -177° | 4.48 |

## N[C@@H]1CC[C@H](/C=N/O)SC1

| conformer | shape | ΔE (kcal/mol) |
| --- | --- | --- |
| 1 | H11-N1-C2-C3 -165°; C4-C5-C6-N7 119°; C6-N7-O8-H20 -180°; N1 on C2 axial; C6 on C5 equatorial | 0.00 |
| 2 | H11-N1-C2-C3 -168°; C4-C5-C6-N7 -5°; C6-N7-O8-H20 180°; N1 on C2 axial; C6 on C5 equatorial | 0.28 |
| 3 | H11-N1-C2-C3 -67°; C4-C5-C6-N7 120°; C6-N7-O8-H20 -179°; N1 on C2 axial; C6 on C5 equatorial | 2.10 |
| 4 | H11-N1-C2-C3 177°; C4-C5-C6-N7 -1°; C6-N7-O8-H20 180°; N1 on C2 axial; C6 on C5 equatorial | 2.71 |
| 5 | H11-N1-C2-C3 -66°; C4-C5-C6-N7 118°; C6-N7-O8-H20 -179° | 3.69 |